Relaxed molecules: calculated positions (Å); atoms in no particular order

atom  x (Å)   y (Å)   z (Å)
H1    -1.423  0.000   -2.661
H2    1.147   0.971   1.962
S3    0.269   -1.260  0.721
F4    -2.457  -2.467  1.248
F5    -2.851  -3.086  -0.809
C6    -1.864  -2.767  0.063
H7    2.315   4.991   1.326
H8    2.737   1.140   -0.660
C9    -1.942  -0.363  -0.650
C10   2.057   1.273   1.441
H11   -1.237  -3.645  0.212
H12   2.896   0.876   2.019
C13   2.243   3.933   1.363
H14   -2.595  1.204   -1.894
H15   1.389   -0.706  -1.361
H16   -0.638  -1.878  -1.405
C17   1.319   -0.345  -0.342
C18   -1.989  0.315   -1.794
C19   -1.090  -1.574  -0.459
H20   -2.505  -0.034  0.214
C21   2.154   2.732   1.413
C22   2.064   0.689   0.057

Bonds of each atom but hydrogen, with their lengths:
S3: C17 1.752, C19 1.827
F4: C6 1.359
F5: C6 1.355
C6: F4 1.359, F5 1.355, H11 1.089, C19 1.515
C9: C18 1.331, C19 1.493, H20 1.082
C10: H2 1.091, H12 1.093, C21 1.462, C22 1.502
C13: H7 1.061, C21 1.205
C17: S3 1.752, H15 1.083, C22 1.335
C18: H1 1.082, C9 1.331, H14 1.081
C19: S3 1.827, C6 1.515, C9 1.493, H16 1.092
C21: C10 1.462, C13 1.205
C22: H8 1.082, C10 1.502, C17 1.335

Double bonds: C9=C18, C17=C22
Triple bond: C13#C21

SMILES: C#CC/C=C\S[C@H](C=C)C(F)F

Atoms in the order of the SMILES: C13, C21, C10, C22, C17, S3, C19, C9, C18, C6, F5, F4


atom  x (Å)   y (Å)   z (Å)
H1    -1.966  0.006   1.793
C2    1.841   0.501   0.340
C3    -2.572  1.204   -0.015
C4    0.669   -0.479  0.330
O5    -0.737  0.888   -1.084
H6    0.954   -1.147  -1.706
H7    1.697   1.283   1.084
H8    -3.566  1.577   0.165
H9    0.580   -0.935  1.318
H10   1.945   0.974   -0.636
H11   0.057   -2.290  -0.705
C12   -1.751  0.399   0.816
C13   0.881   -1.578  -0.709
N14   -1.988  1.502   -1.145
C15   -0.617  0.238   0.089
H16   2.767   -0.026  0.567
H17   1.804   -2.117  -0.501

Bonds of each atom but hydrogen, with their lengths:
C2: C4 1.528, H7 1.089, H10 1.090, H16 1.089
C3: H8 1.077, C12 1.419, N14 1.306
C4: C2 1.528, H9 1.092, C13 1.527, C15 1.492
O5: N14 1.395, C15 1.346
C12: H1 1.075, C3 1.419, C15 1.357
C13: C4 1.527, H6 1.089, H11 1.089, H17 1.089
N14: C3 1.306, O5 1.395
C15: C4 1.492, O5 1.346, C12 1.357

Aromatic bonds: C3:C12, C3:N14, O5:N14, O5:C15, C12:C15

SMILES: CC(C)c1ccno1

Atoms in the order of the SMILES: C13, C4, C2, C15, C12, C3, N14, O5


atom  x (Å)   y (Å)   z (Å)
O1    1.543   1.506   3.078
H2    -0.979  0.633   -3.516
H3    -0.294  1.113   3.793
H4    -0.912  -0.602  1.991
H5    1.021   1.329   0.609
H6    1.499   -2.147  -0.441
H7    1.715   -2.301  -2.197
C8    0.251   0.575   0.719
C9    -0.119  0.136   1.923
H10   2.277   1.048   2.665
H11   0.771   -0.279  3.805
O12   -1.618  -1.023  -0.465
H13   0.141   -2.693  -1.452
H14   -1.881  2.100   -3.067
H15   -2.505  0.497   -2.603
C16   1.013   -2.045  -1.411
P17   -0.531  -0.080  -0.728
O18   0.629   -0.684  -1.635
O19   -0.885  1.228   -1.530
C20   -1.610  1.095   -2.760
C21   0.475   0.595   3.217

Bonds of each atom but hydrogen, with their lengths:
O1: H10 0.959, C21 1.411
C8: H5 1.083, C9 1.334, P17 1.770
C9: H4 1.085, C8 1.334, C21 1.496
O12: P17 1.463
C16: H6 1.090, H7 1.084, H13 1.087, O18 1.432
P17: C8 1.770, O12 1.463, O18 1.592, O19 1.575
O18: C16 1.432, P17 1.592
O19: P17 1.575, C20 1.434
C20: H2 1.088, H14 1.085, H15 1.088, O19 1.434
C21: O1 1.411, H3 1.092, C9 1.496, H11 1.094

Double bonds: C8=C9, O12=P17

SMILES: COP(=O)(/C=C/CO)OC

Atoms in the order of the SMILES: C20, O19, P17, O12, C8, C9, C21, O1, O18, C16


atom  x (Å)   y (Å)   z (Å)
H1    -0.830  1.864   0.056
C2    -2.305  0.653   1.071
O3    -0.361  -0.155  0.024
O4    1.597   0.930   -0.249
H5    -0.285  1.179   1.604
H6    -2.760  1.507   1.568
O7    -2.375  -0.428  1.975
F8    2.419   -0.600  -2.817
C9    2.508   -1.174  -1.582
C10   -0.883  0.997   0.714
H11   2.793   -2.213  -1.704
H12   -1.990  -1.193  1.542
O13   1.240   -1.186  -0.987
H14   -2.871  0.445   0.160
C15   0.893   -0.028  -0.387
H16   3.208   -0.597  -0.987

Bonds of each atom but hydrogen, with their lengths:
C2: H6 1.088, O7 1.411, C10 1.506, H14 1.092
O3: C10 1.441, C15 1.326
O4: C15 1.197
O7: C2 1.411, H12 0.960
F8: C9 1.365
C9: F8 1.365, H11 1.084, O13 1.401, H16 1.085
C10: H1 1.090, C2 1.506, O3 1.441, H5 1.088
O13: C9 1.401, C15 1.350
C15: O3 1.326, O4 1.197, O13 1.350

Double bond: O4=C15

SMILES: O=C(OCF)OCCO

Atoms in the order of the SMILES: O4, C15, O13, C9, F8, O3, C10, C2, O7


atom  x (Å)   y (Å)   z (Å)
C1    0.034   2.507   -1.210
H2    1.004   -2.251  0.230
C3    -0.292  0.078   0.175
H4    -2.476  1.076   -1.412
H5    -1.045  -0.495  2.154
H6    -3.165  1.113   0.225
H7    3.250   -3.162  0.290
C8    -2.514  1.634   -0.475
C9    -1.083  -0.774  1.107
C10   1.849   -1.593  0.388
N11   5.179   -0.628  0.807
S12   1.474   0.081   0.631
H13   1.101   2.579   -1.006
H14   -0.386  -0.278  -0.853
H15   -0.339  3.508   -1.423
C16   3.092   -2.103  0.421
H17   -0.121  1.877   -2.087
H18   -2.371  -2.412  1.421
P19   -0.849  1.860   0.263
C20   4.244   -1.292  0.635
H21   -2.939  2.619   -0.666
H22   -1.848  -2.118  -0.328
C23   -1.802  -1.826  0.713

Bonds of each atom but hydrogen, with their lengths:
C1: H13 1.089, H15 1.089, H17 1.091, P19 1.835
C3: C9 1.490, S12 1.824, H14 1.092, P19 1.869
C8: H4 1.091, H6 1.089, P19 1.835, H21 1.090
C9: C3 1.490, H5 1.084, C23 1.334
C10: H2 1.083, S12 1.733, C16 1.344
N11: C20 1.160
S12: C3 1.824, C10 1.733
C16: H7 1.079, C10 1.344, C20 1.425
P19: C1 1.835, C3 1.869, C8 1.835
C20: N11 1.160, C16 1.425
C23: C9 1.334, H18 1.081, H22 1.082

Double bonds: C9=C23, C10=C16
Triple bond: N11#C20

SMILES: C=C[C@H](S/C=C\C#N)P(C)C

Atoms in the order of the SMILES: C23, C9, C3, S12, C10, C16, C20, N11, P19, C8, C1


atom  x (Å)   y (Å)   z (Å)
H1    -2.806  -2.136  -1.170
F2    4.071   0.475   0.413
H3    -3.953  -0.823  -0.790
H4    2.051   2.014   0.172
F5    2.721   -1.013  1.198
C6    -0.118  0.869   -0.351
O7    0.542   0.759   0.844
F8    2.530   -0.367  -0.845
H9    -1.804  0.398   -1.474
C10   2.804   0.042   0.396
H11   2.154   1.435   1.852
S12   -2.025  -0.775  0.663
C13   1.883   1.163   0.835
H14   0.330   1.513   -1.097
C15   -1.278  0.243   -0.543
C16   -3.271  -1.561  -0.374
H17   -3.830  -2.236  0.270

Bonds of each atom but hydrogen, with their lengths:
F2: C10 1.339
F5: C10 1.328
C6: O7 1.370, H14 1.083, C15 1.332
O7: C6 1.370, C13 1.401
F8: C10 1.335
C10: F2 1.339, F5 1.328, F8 1.335, C13 1.516
S12: C15 1.746, C16 1.802
C13: H4 1.092, O7 1.401, C10 1.516, H11 1.087
C15: C6 1.332, H9 1.080, S12 1.746
C16: H1 1.086, H3 1.088, S12 1.802, H17 1.088

Double bond: C6=C15

SMILES: CS/C=C\OCC(F)(F)F

Atoms in the order of the SMILES: C16, S12, C15, C6, O7, C13, C10, F2, F8, F5


atom  x (Å)   y (Å)   z (Å)
C1    2.379   -0.738  -2.180
C2    0.020   0.391   0.466
C3    1.074   -0.253  -0.169
H4    -1.651  1.709   0.209
H5    -1.267  2.046   -2.207
C6    1.287   -0.068  -1.536
O7    -0.854  -2.108  2.046
O8    -2.505  -0.601  2.236
C9    -0.242  0.172   1.936
N10   3.262   -1.281  -2.698
C11   -0.610  1.401   -1.642
H12   -1.615  -2.699  2.105
C13   -1.337  -0.852  2.104
H14   1.732   -0.904  0.389
H15   -0.580  1.092   2.403
H16   0.660   -0.180  2.430
C17   0.445   0.762   -2.277
H18   0.623   0.899   -3.334
C19   -0.823  1.217   -0.281

Bonds of each atom but hydrogen, with their lengths:
C1: C6 1.434, N10 1.159
C2: C3 1.389, C9 1.509, C19 1.397
C3: C2 1.389, C6 1.396, H14 1.081
C6: C1 1.434, C3 1.396, C17 1.395
O7: H12 0.965, C13 1.347
O8: C13 1.202
C9: C2 1.509, C13 1.509, H15 1.086, H16 1.087
N10: C1 1.159
C11: H5 1.080, C17 1.387, C19 1.390
C13: O7 1.347, O8 1.202, C9 1.509
C17: C6 1.395, C11 1.387, H18 1.081
C19: C2 1.397, H4 1.081, C11 1.390

Double bond: O8=C13
Triple bond: C1#N10
Aromatic bonds: C2:C3, C2:C19, C3:C6, C6:C17, C11:C17, C11:C19

SMILES: N#Cc1cccc(CC(=O)O)c1

Atoms in the order of the SMILES: N10, C1, C6, C17, C11, C19, C2, C9, C13, O8, O7, C3


atom  x (Å)   y (Å)   z (Å)
H1    -0.171  0.458   3.889
H2    1.052   -3.113  2.054
C3    0.382   0.179   2.995
C4    0.839   -0.545  -1.947
C5    0.094   1.514   -0.695
C6    0.225   -1.287  2.696
O7    1.917   0.889   0.730
O8    -1.272  1.493   1.842
C9    -0.180  0.974   1.840
H10   -0.769  2.145   -0.481
C11   -1.382  -0.540  -0.805
H12   -2.220  0.060   -0.454
H13   1.328   -0.973  -1.074
C14   -0.362  0.313   -1.556
H15   2.217   -1.676  2.138
C16   1.218   -2.068  2.274
H17   -1.340  0.073   -3.470
H18   -0.308  1.503   -3.372
H19   -0.773  -1.695  2.808
H20   -1.768  -1.319  -1.464
H21   0.514   -1.365  -2.590
H22   -0.933  -1.037  0.056
H23   -1.882  1.489   -2.565
H24   0.836   2.086   -1.253
H25   1.577   0.044   -2.493
C26   0.730   1.102   0.600
H27   1.437   0.421   3.110
C28   -1.011  0.881   -2.816

Bonds of each atom but hydrogen, with their lengths:
C3: H1 1.088, C6 1.504, C9 1.511, H27 1.088
C4: H13 1.088, C14 1.527, H21 1.092, H25 1.091
C5: H10 1.090, C14 1.546, H24 1.090, C26 1.500
C6: C3 1.504, C16 1.332, H19 1.084
O7: C26 1.213
O8: C9 1.209
C9: C3 1.511, O8 1.209, C26 1.543
C11: H12 1.089, C14 1.527, H20 1.091, H22 1.091
C14: C4 1.527, C5 1.546, C11 1.527, C28 1.527
C16: H2 1.081, C6 1.332, H15 1.082
C26: C5 1.500, O7 1.213, C9 1.543
C28: C14 1.527, H17 1.090, H18 1.091, H23 1.091

Double bonds: C6=C16, O7=C26, O8=C9

SMILES: C=CCC(=O)C(=O)CC(C)(C)C

Atoms in the order of the SMILES: C16, C6, C3, C9, O8, C26, O7, C5, C14, C4, C11, C28